**Computed enthalpies of homolysis (gas phase, 298.15 K, ±0.6 kcal/mol)**

O=C(NCC1CC1)OCC(F)(F)F

{"bond": "C-O", "radicals_formed": "[O]C(=O)NCC1CC1 + [CH2]C(F)(F)F", "enthalpy_of_homolysis_kcal_per_mol": 88.2}
{"bond": "C-H", "radicals_formed": "O=C(N[CH]C1CC1)OCC(F)(F)F + hydrogen atom, [H]", "enthalpy_of_homolysis_kcal_per_mol": 93.5}
{"bond": "C-C", "radicals_formed": "[CH2]NC(=O)OCC(F)(F)F + [CH]1CC1", "enthalpy_of_homolysis_kcal_per_mol": 93.7}
{"bond": "C-N", "radicals_formed": "[NH]C(=O)OCC(F)(F)F + [CH2]C1CC1", "enthalpy_of_homolysis_kcal_per_mol": 95.6}
{"bond": "C-C", "radicals_formed": "[CH2]OC(=O)NCC1CC1 + F[C](F)F", "enthalpy_of_homolysis_kcal_per_mol": 96.7}
{"bond": "C-H", "radicals_formed": "O=C(NCC1CC1)O[CH]C(F)(F)F + hydrogen atom, [H]", "enthalpy_of_homolysis_kcal_per_mol": 99.2}
{"bond": "C-O", "radicals_formed": "O=[C]NCC1CC1 + [O]CC(F)(F)F", "enthalpy_of_homolysis_kcal_per_mol": 99.7}
{"bond": "C-N", "radicals_formed": "O=[C]OCC(F)(F)F + [NH]CC1CC1", "enthalpy_of_homolysis_kcal_per_mol": 104.2}
{"bond": "C-H", "radicals_formed": "O=C(NC[C]1CC1)OCC(F)(F)F + hydrogen atom, [H]", "enthalpy_of_homolysis_kcal_per_mol": 106.8}
{"bond": "N-H", "radicals_formed": "O=C([N]CC1CC1)OCC(F)(F)F + hydrogen atom, [H]", "enthalpy_of_homolysis_kcal_per_mol": 108.5}
{"bond": "C-H", "radicals_formed": "O=C(NCC1[CH]C1)OCC(F)(F)F + hydrogen atom, [H]", "enthalpy_of_homolysis_kcal_per_mol": 109.1}
{"bond": "C-F", "radicals_formed": "O=C(NCC1CC1)OC[C](F)F + fluorine atom, [F]", "enthalpy_of_homolysis_kcal_per_mol": 127.2}

O=C(NCC1CC1)OCCO

{"bond": "C-C", "radicals_formed": "[CH2]OC(=O)NCC1CC1 + [CH2]O", "enthalpy_of_homolysis_kcal_per_mol": 87.8}
{"bond": "C-O", "radicals_formed": "[O]C(=O)NCC1CC1 + [CH2]CO", "enthalpy_of_homolysis_kcal_per_mol": 90.9}
{"bond": "C-H", "radicals_formed": "O=C(NCC1CC1)OC[CH]O + hydrogen atom, [H]", "enthalpy_of_homolysis_kcal_per_mol": 91.1}
{"bond": "C-H", "radicals_formed": "O=C(N[CH]C1CC1)OCCO + hydrogen atom, [H]", "enthalpy_of_homolysis_kcal_per_mol": 93.1}
{"bond": "C-C", "radicals_formed": "[CH2]NC(=O)OCCO + [CH]1CC1", "enthalpy_of_homolysis_kcal_per_mol": 93.3}
{"bond": "C-N", "radicals_formed": "[NH]C(=O)OCCO + [CH2]C1CC1", "enthalpy_of_homolysis_kcal_per_mol": 95.0}
{"bond": "C-O", "radicals_formed": "[CH2]COC(=O)NCC1CC1 + hydroxyl radical, [OH]", "enthalpy_of_homolysis_kcal_per_mol": 96.9}
{"bond": "C-H", "radicals_formed": "O=C(NCC1CC1)O[CH]CO + hydrogen atom, [H]", "enthalpy_of_homolysis_kcal_per_mol": 99.6}
{"bond": "C-O", "radicals_formed": "O=[C]NCC1CC1 + [O]CCO", "enthalpy_of_homolysis_kcal_per_mol": 100.0}
{"bond": "C-N", "radicals_formed": "O=[C]OCCO + [NH]CC1CC1", "enthalpy_of_homolysis_kcal_per_mol": 102.9}
{"bond": "O-H", "radicals_formed": "[O]CCOC(=O)NCC1CC1 + hydrogen atom, [H]", "enthalpy_of_homolysis_kcal_per_mol": 107.3}
{"bond": "C-H", "radicals_formed": "O=C(NC[C]1CC1)OCCO + hydrogen atom, [H]", "enthalpy_of_homolysis_kcal_per_mol": 107.3}
{"bond": "N-H", "radicals_formed": "O=C([N]CC1CC1)OCCO + hydrogen atom, [H]", "enthalpy_of_homolysis_kcal_per_mol": 108.2}
{"bond": "C-H", "radicals_formed": "O=C(NCC1[CH]C1)OCCO + hydrogen atom, [H]", "enthalpy_of_homolysis_kcal_per_mol": 108.7}

O=C(NCC1CC1)OCCc1ccccc1

{"bond": "C-C", "radicals_formed": "[CH2]OC(=O)NCC1CC1 + benzyl radical, [CH2]c1ccccc1", "enthalpy_of_homolysis_kcal_per_mol": 78.3}
{"bond": "C-H", "radicals_formed": "O=C(NCC1CC1)OC[CH]c1ccccc1 + hydrogen atom, [H]", "enthalpy_of_homolysis_kcal_per_mol": 90.0}
{"bond": "C-O", "radicals_formed": "[O]C(=O)NCC1CC1 + [CH2]Cc1ccccc1", "enthalpy_of_homolysis_kcal_per_mol": 90.8}
{"bond": "C-C", "radicals_formed": "[CH2]NC(=O)OCCc1ccccc1 + [CH]1CC1", "enthalpy_of_homolysis_kcal_per_mol": 93.5}
{"bond": "C-H", "radicals_formed": "O=C(N[CH]C1CC1)OCCc1ccccc1 + hydrogen atom, [H]", "enthalpy_of_homolysis_kcal_per_mol": 93.6}
{"bond": "C-N", "radicals_formed": "[NH]C(=O)OCCc1ccccc1 + [CH2]C1CC1", "enthalpy_of_homolysis_kcal_per_mol": 94.3}
{"bond": "C-H", "radicals_formed": "O=C(NCC1CC1)O[CH]Cc1ccccc1 + hydrogen atom, [H]", "enthalpy_of_homolysis_kcal_per_mol": 99.4}
{"bond": "C-O", "radicals_formed": "O=[C]NCC1CC1 + [O]CCc1ccccc1", "enthalpy_of_homolysis_kcal_per_mol": 100.1}
{"bond": "C-N", "radicals_formed": "O=[C]OCCc1ccccc1 + [NH]CC1CC1", "enthalpy_of_homolysis_kcal_per_mol": 102.4}
{"bond": "C-C", "radicals_formed": "[CH2]COC(=O)NCC1CC1 + phenyl radical, [c]1ccccc1", "enthalpy_of_homolysis_kcal_per_mol": 105.0}
{"bond": "N-H", "radicals_formed": "O=C([N]CC1CC1)OCCc1ccccc1 + hydrogen atom, [H]", "enthalpy_of_homolysis_kcal_per_mol": 107.1}
{"bond": "C-H", "radicals_formed": "O=C(NC[C]1CC1)OCCc1ccccc1 + hydrogen atom, [H]", "enthalpy_of_homolysis_kcal_per_mol": 107.7}
{"bond": "C-H", "radicals_formed": "O=C(NCC1[CH]C1)OCCc1ccccc1 + hydrogen atom, [H]", "enthalpy_of_homolysis_kcal_per_mol": 108.8}
{"bond": "C-H", "radicals_formed": "O=C(NCC1CC1)OCCc1c[c]ccc1 + hydrogen atom, [H]", "enthalpy_of_homolysis_kcal_per_mol": 112.7}
{"bond": "C-H", "radicals_formed": "O=C(NCC1CC1)OCCc1[c]cccc1 + hydrogen atom, [H]", "enthalpy_of_homolysis_kcal_per_mol": 112.7}
{"bond": "C-H", "radicals_formed": "O=C(NCC1CC1)OCCc1cc[c]cc1 + hydrogen atom, [H]", "enthalpy_of_homolysis_kcal_per_mol": 112.8}

O=C(NCCO)OCC(F)(F)F

{"bond": "C-C", "radicals_formed": "[CH2]NC(=O)OCC(F)(F)F + [CH2]O", "enthalpy_of_homolysis_kcal_per_mol": 82.5}
{"bond": "C-O", "radicals_formed": "[O]C(=O)NCCO + [CH2]C(F)(F)F", "enthalpy_of_homolysis_kcal_per_mol": 88.3}
{"bond": "C-H", "radicals_formed": "O=C(NC[CH]O)OCC(F)(F)F + hydrogen atom, [H]", "enthalpy_of_homolysis_kcal_per_mol": 93.4}
{"bond": "C-H", "radicals_formed": "O=C(N[CH]CO)OCC(F)(F)F + hydrogen atom, [H]", "enthalpy_of_homolysis_kcal_per_mol": 94.6}
{"bond": "C-O", "radicals_formed": "[CH2]CNC(=O)OCC(F)(F)F + hydroxyl radical, [OH]", "enthalpy_of_homolysis_kcal_per_mol": 96.1}
{"bond": "C-C", "radicals_formed": "[CH2]OC(=O)NCCO + F[C](F)F", "enthalpy_of_homolysis_kcal_per_mol": 96.8}
{"bond": "C-H", "radicals_formed": "O=C(NCCO)O[CH]C(F)(F)F + hydrogen atom, [H]", "enthalpy_of_homolysis_kcal_per_mol": 99.3}
{"bond": "C-N", "radicals_formed": "[NH]C(=O)OCC(F)(F)F + [CH2]CO", "enthalpy_of_homolysis_kcal_per_mol": 99.4}
{"bond": "C-O", "radicals_formed": "O=[C]NCCO + [O]CC(F)(F)F", "enthalpy_of_homolysis_kcal_per_mol": 99.9}
{"bond": "C-N", "radicals_formed": "O=[C]OCC(F)(F)F + [NH]CCO", "enthalpy_of_homolysis_kcal_per_mol": 103.4}
{"bond": "O-H", "radicals_formed": "[O]CCNC(=O)OCC(F)(F)F + hydrogen atom, [H]", "enthalpy_of_homolysis_kcal_per_mol": 105.8}
{"bond": "N-H", "radicals_formed": "O=C([N]CCO)OCC(F)(F)F + hydrogen atom, [H]", "enthalpy_of_homolysis_kcal_per_mol": 108.9}
{"bond": "C-F", "radicals_formed": "O=C(NCCO)OC[C](F)F + fluorine atom, [F]", "enthalpy_of_homolysis_kcal_per_mol": 127.1}